A relaxed molecule, computed positions (Å). Atoms in the order of the SMILES, hydrogens last

## CP(C)COCOCCN

atom x y z
C1 -2.243 0.793 0.659
P2 -2.574 -0.775 -0.237
C3 -2.573 -1.937 1.188
C4 -0.846 -1.115 -0.789
O5 -0.515 -0.163 -1.790
C6 0.814 -0.261 -2.213
O7 1.739 0.005 -1.199
C8 1.655 1.336 -0.703
C9 2.528 1.413 0.523
N10 2.005 0.506 1.543
H11 -2.038 1.579 -0.067
H12 -3.128 1.080 1.227
H13 -1.391 0.702 1.336
H14 -3.472 -1.772 1.782
H15 -1.699 -1.799 1.827
H16 -2.597 -2.965 0.829
H17 -0.780 -2.132 -1.195
H18 -0.158 -1.032 0.058
H19 1.041 -1.273 -2.555
H20 0.912 0.458 -3.029
H21 1.996 2.038 -1.472
H22 0.622 1.569 -0.438
H23 2.492 2.432 0.907
H24 3.562 1.198 0.233
H25 2.079 -0.442 1.198
H26 2.570 0.557 2.379